Calculated positions (Å), displacements from the relaxed shape (Å), forces (eV/Å, ±0.009) and work on the way back, half of force times distance (eV), a distorted molecule. Atoms in the order of the SMILES, hydrogens last

## CC(=O)O/C=C/C=C\CO

20
positions, displacements, forces, work
C -1.86 2.38 -3.01 -0.01 0.05 0.05 1.90 -1.73 -2.08 0.10
C -0.53 1.67 -2.58 0.02 -0.10 0.01 0.23 5.72 -2.73 0.30
O 0.56 1.96 -3.08 0.04 0.02 0.01 -1.42 -1.55 0.72 0.04
O -0.78 1.05 -1.49 -0.04 0.05 -0.02 1.11 -3.06 2.96 0.13
C 0.36 0.41 -0.91 -0.01 0.00 0.01 -2.68 0.39 0.10 -0.01
C 0.25 -0.34 0.16 0.01 -0.01 -0.02 -3.71 0.75 -0.10 0.02
C 1.34 -0.92 0.76 -0.05 0.04 -0.04 2.98 -3.06 3.86 0.21
C 1.47 -1.70 1.92 0.08 0.02 0.02 -5.33 1.61 -2.31 0.22
C 0.16 -2.04 2.72 -0.05 0.02 -0.03 7.98 -2.33 3.61 0.28
O 0.42 -1.52 4.08 0.05 0.06 0.00 -0.95 -1.92 -0.56 0.08
H -2.48 1.52 -3.14 0.06 0.00 0.14 -0.89 -0.10 -0.69 0.07
H -1.70 2.98 -3.93 -0.01 0.05 0.01 -0.08 -0.73 0.44 0.02
H -2.34 2.98 -2.31 -0.04 0.04 -0.04 -0.25 0.96 1.76 0.01
H 1.19 0.61 -1.46 -0.11 0.02 -0.01 2.56 0.49 -1.30 0.13
H -0.78 -0.45 0.55 -0.04 -0.01 -0.07 0.78 -0.02 -0.01 0.02
H 2.27 -0.79 0.31 -0.07 0.00 0.01 1.28 0.54 -1.04 0.05
H 2.34 -2.13 2.29 0.00 -0.01 0.04 1.38 -0.36 0.29 -0.01
H 0.11 -3.13 2.87 0.01 0.01 0.03 -0.02 0.65 -0.16 0.00
H -0.69 -1.72 2.42 0.03 -0.05 0.11 -5.23 2.36 -2.48 0.27
H 0.68 -0.63 4.01 0.10 0.01 -0.02 0.36 1.38 -0.28 -0.03

Sum of the work: 1.90 eV. Energy above the relaxed shape: 1.75 eV